Reaction thermochemistry, computed (gas phase, 298.15 K, ±1.8 kJ/mol)

reaction	ΔH (kJ/mol)	ΔG (kJ/mol)
CC(C)(C)Br → C=C(C)C + Br	80.3	32.5
CC(C)(C)Br + ClCl → CC(C)(Br)CCl + Cl	-116.9	-117.6
CC(C)(C)Br + N → CC(C)(C)N + Br	22.3	21.9
CC(C)(C)Br + Cl → CC(C)(C)Cl + Br	6.4	6.2
CC(C)(C)Br + C → CC + CC(C)Br	25.3	17.3